**Calculated reaction enthalpies from bond strengths (gas phase, 298.15 K, bond dissociation enthalpies in kcal/mol, ±0.5 kcal/mol)**

CSCN(C)C=CN + CCl (chloromethane) -> C (methane) + CSCN(C=CN)CCl: ΔH -6.8 kcal/mol
  broken: H-C in CSCN(C)C=CN 91.9, C-Cl in CCl (chloromethane) 83.6
  formed: H-C in C (methane) 104.7, C-Cl in CSCN(C=CN)CCl 77.6

Cc1ccc(C=CN(C)C)cc1 + CCl (chloromethane) -> CN(C)C (trimethylamine) + Cc1ccc(C=CCl)cc1: ΔH 6.0 kcal/mol
  broken: N-C in Cc1ccc(C=CN(C)C)cc1 95.8, C-Cl in CCl (chloromethane) 83.6
  formed: N-C in CN(C)C (trimethylamine) 78.8, C-Cl in Cc1ccc(C=CCl)cc1 94.6

C#CC=CN=[N+]=[N-] + ClCl (chlorine) -> [N-]=[N+]=NC=CCl + C#CCl (chloroacetylene): ΔH -6.8 kcal/mol
  broken: C-C in C#CC=CN=[N+]=[N-] 139.9, Cl-Cl in ClCl (chlorine) 57.8
  formed: C-Cl in [N-]=[N+]=NC=CCl 94.9, C-Cl in C#CCl (chloroacetylene) 109.6

C#CCC=CN=[N+]=[N-] + Cl (hydrogen chloride) -> C#CC(Cl)C=CN=[N+]=[N-] + [H][H] (hydrogen): ΔH 18.5 kcal/mol
  broken: C-H in C#CCC=CN=[N+]=[N-] 76.0, Cl-H in Cl (hydrogen chloride) 103.0
  formed: C-Cl in C#CC(Cl)C=CN=[N+]=[N-] 56.4, H-H in [H][H] (hydrogen) 104.1

C=CCC=CN=[N+]=[N-] + ClCl (chlorine) -> [N-]=[N+]=NC=CCl + C=CCCl: ΔH -18.4 kcal/mol
  broken: C-C in C=CCC=CN=[N+]=[N-] 88.1, Cl-Cl in ClCl (chlorine) 57.8
  formed: C-Cl in [N-]=[N+]=NC=CCl 94.9, C-Cl in C=CCCl 69.4